**Conformers, computed (isolated molecules, atoms numbered as in the SMILES, hydrogens last, ±0.004 eV)**

O=CCOC(=O)NCF

{"conformer": "1", "shape": "O1-C2-C3-O4 -1°; C2-C3-O4-C5 -76°; C3-O4-C5-O6 -8°; O4-C5-N7-C8 9°; C5-N7-C8-F9 81°", "relative_energy_ev": 0.000}
{"conformer": "2", "shape": "O1-C2-C3-O4 177°; C2-C3-O4-C5 -68°; C3-O4-C5-O6 1°; O4-C5-N7-C8 -15°; C5-N7-C8-F9 -78°", "relative_energy_ev": 0.009}
{"conformer": "3", "shape": "O1-C2-C3-O4 178°; C2-C3-O4-C5 -69°; C3-O4-C5-O6 3°; O4-C5-N7-C8 16°; C5-N7-C8-F9 78°", "relative_energy_ev": 0.013}
{"conformer": "4", "shape": "O1-C2-C3-O4 -165°; C2-C3-O4-C5 -167°; C3-O4-C5-O6 0°; O4-C5-N7-C8 -15°; C5-N7-C8-F9 -76°", "relative_energy_ev": 0.053}

O=CCOC(=O)NCS

{"conformer": "1", "shape": "O1-C2-C3-O4 1°; C2-C3-O4-C5 73°; C3-O4-C5-O6 9°; O4-C5-N7-C8 168°; C5-N7-C8-S9 -78°", "relative_energy_ev": 0.000}
{"conformer": "2", "shape": "O1-C2-C3-O4 176°; C2-C3-O4-C5 -68°; C3-O4-C5-O6 2°; O4-C5-N7-C8 -167°; C5-N7-C8-S9 73°", "relative_energy_ev": 0.006}
{"conformer": "3", "shape": "O1-C2-C3-O4 0°; C2-C3-O4-C5 -75°; C3-O4-C5-O6 -8°; O4-C5-N7-C8 168°; C5-N7-C8-S9 -75°", "relative_energy_ev": 0.011}
{"conformer": "4", "shape": "O1-C2-C3-O4 -1°; C2-C3-O4-C5 -80°; C3-O4-C5-O6 -11°; O4-C5-N7-C8 -23°; C5-N7-C8-S9 -77°", "relative_energy_ev": 0.031}

C=CCCOC(=O)O

{"conformer": "1", "shape": "C1-C2-C3-C4 -114°; C2-C3-C4-O5 -180°; C3-C4-O5-C6 82°; C4-O5-C6-O7 2°; O5-C6-O8-H16 -180°", "relative_energy_ev": 0.000}
{"conformer": "2", "shape": "C1-C2-C3-C4 -114°; C2-C3-C4-O5 -173°; C3-C4-O5-C6 -82°; C4-O5-C6-O7 -1°; O5-C6-O8-H16 180°", "relative_energy_ev": 0.004}
{"conformer": "3", "shape": "C1-C2-C3-C4 -120°; C2-C3-C4-O5 -64°; C3-C4-O5-C6 178°; C4-O5-C6-O7 0°; O5-C6-O8-H16 180°", "relative_energy_ev": 0.007}
{"conformer": "4", "shape": "C1-C2-C3-C4 120°; C2-C3-C4-O5 -59°; C3-C4-O5-C6 -79°; C4-O5-C6-O7 -2°; O5-C6-O8-H16 179°", "relative_energy_ev": 0.010}
{"conformer": "5", "shape": "C1-C2-C3-C4 -117°; C2-C3-C4-O5 -178°; C3-C4-O5-C6 179°; C4-O5-C6-O7 -1°; O5-C6-O8-H16 180°", "relative_energy_ev": 0.011}

CC#CCOC(=O)O

{"conformer": "1", "shape": "C3-C4-O5-C6 -81°; C4-O5-C6-O7 -4°; O5-C6-O8-H14 180°", "relative_energy_ev": 0.000}
{"conformer": "2", "shape": "C3-C4-O5-C6 -179°; C4-O5-C6-O7 0°; O5-C6-O8-H14 180°", "relative_energy_ev": 0.005}
{"conformer": "3", "shape": "C3-C4-O5-C6 179°; C4-O5-C6-O7 0°; O5-C6-O8-H14 0°", "relative_energy_ev": 0.051}
{"conformer": "4", "shape": "C3-C4-O5-C6 -75°; C4-O5-C6-O7 175°; O5-C6-O8-H14 180°", "relative_energy_ev": 0.146}
{"conformer": "5", "shape": "C3-C4-O5-C6 -179°; C4-O5-C6-O7 179°; O5-C6-O8-H14 180°", "relative_energy_ev": 0.162}

CC(=O)CCOC(=O)O

{"conformer": "1", "shape": "C1-C2-C4-C5 179°; C2-C4-C5-O6 176°; C4-C5-O6-C7 79°; C5-O6-C7-O8 0°; O6-C7-O9-H17 -180°", "relative_energy_ev": 0.000}
{"conformer": "2", "shape": "C1-C2-C4-C5 158°; C2-C4-C5-O6 -69°; C4-C5-O6-C7 -80°; C5-O6-C7-O8 0°; O6-C7-O9-H17 180°", "relative_energy_ev": 0.020}
{"conformer": "3", "shape": "C1-C2-C4-C5 179°; C2-C4-C5-O6 180°; C4-C5-O6-C7 180°; C5-O6-C7-O8 0°; O6-C7-O9-H17 180°", "relative_energy_ev": 0.025}
{"conformer": "4", "shape": "C1-C2-C4-C5 -80°; C2-C4-C5-O6 -65°; C4-C5-O6-C7 91°; C5-O6-C7-O8 3°; O6-C7-O9-H17 179°", "relative_energy_ev": 0.047}
{"conformer": "5", "shape": "C1-C2-C4-C5 -174°; C2-C4-C5-O6 -175°; C4-C5-O6-C7 -78°; C5-O6-C7-O8 1°; O6-C7-O9-H17 1°", "relative_energy_ev": 0.053}

CC(=O)COC(=O)O

{"conformer": "1", "shape": "C1-C2-C4-O5 -177°; C2-C4-O5-C6 73°; C4-O5-C6-O7 7°; O5-C6-O8-H14 -180°", "relative_energy_ev": 0.000}
{"conformer": "2", "shape": "C1-C2-C4-O5 -2°; C2-C4-O5-C6 -80°; C4-O5-C6-O7 2°; O5-C6-O8-H14 -180°", "relative_energy_ev": 0.005}
{"conformer": "3", "shape": "C1-C2-C4-O5 13°; C2-C4-O5-C6 -169°; C4-O5-C6-O7 1°; O5-C6-O8-H14 -180°", "relative_energy_ev": 0.035}
{"conformer": "4", "shape": "C1-C2-C4-O5 173°; C2-C4-O5-C6 -73°; C4-O5-C6-O7 -9°; O5-C6-O8-H14 -5°", "relative_energy_ev": 0.048}
{"conformer": "5", "shape": "C1-C2-C4-O5 -180°; C2-C4-O5-C6 -179°; C4-O5-C6-O7 0°; O5-C6-O8-H14 -180°", "relative_energy_ev": 0.105}